Calculated positions (Å), relaxed molecules. Atoms in no particular order

atom x y z
H1 -1.846 -1.468 2.085
C2 -1.698 -1.924 0.022
C3 3.460 -0.621 -0.390
C4 1.005 -0.884 -0.759
H5 -1.157 2.977 1.748
H6 -0.170 0.131 -2.030
C7 2.155 -0.260 -1.030
H8 -2.186 0.604 1.092
H9 -2.117 -3.227 1.614
H10 2.161 0.528 -1.778
H11 0.480 2.715 1.166
H12 0.972 -1.667 -0.009
C13 -0.537 2.957 0.851
N14 -0.213 -0.668 -1.413
C15 -1.894 -2.217 1.307
H16 4.176 -0.995 -1.122
C17 -1.395 -0.569 -0.553
H18 -1.747 -2.714 -0.718
C19 -1.013 1.892 -0.100
H20 -2.216 -0.303 -1.221
O21 -1.176 2.115 -1.281
H22 3.919 0.242 0.093
C23 -1.269 0.526 0.499
H24 -0.465 0.298 1.204
H25 -0.546 3.926 0.362
H26 3.318 -1.395 0.364

Bonds of each atom but hydrogen, with their lengths:
C2: C15 1.332, C17 1.503, H18 1.084
C3: C7 1.498, H16 1.090, H22 1.090, H26 1.090
C4: C7 1.336, H12 1.085, N14 1.399
C7: C3 1.498, C4 1.336, H10 1.087
C13: H5 1.091, H11 1.092, C19 1.505, H25 1.085
N14: C4 1.399, H6 1.010, C17 1.465
C15: H1 1.081, C2 1.332, H9 1.079
C17: C2 1.503, N14 1.465, H20 1.091, C23 1.524
C19: C13 1.505, O21 1.213, C23 1.513
O21: C19 1.213
C23: H8 1.095, C17 1.524, C19 1.513, H24 1.093

Double bonds: C2=C15, C4=C7, C19=O21

C17 [C@@H]: H20, C23, N14 clockwise seen from C2
C4=C7 E: N14 and C3 on opposite sides

SMILES: C=C[C@@H](CC(C)=O)N/C=C/C

Atoms in the order of the SMILES: C15, C2, C17, C23, C19, C13, O21, N14, C4, C7, C3


atom x y z
H1 0.274 1.990 1.708
C2 -1.242 1.464 0.250
H3 2.811 -0.451 -1.548
C4 -0.904 0.060 0.058
Si5 2.885 -1.883 -1.203
C6 -2.318 2.020 -0.449
N7 0.571 -1.832 0.433
H8 0.054 -3.739 -0.190
N9 -1.962 4.197 0.510
H10 -0.359 -2.473 -1.364
C11 -0.938 3.663 1.185
H12 4.296 -2.297 -1.076
C13 -0.305 -2.718 -0.297
H14 0.983 0.097 1.008
H15 -3.467 3.790 -0.829
C16 0.235 -0.507 0.509
H17 2.242 -2.672 -2.273
H18 2.479 -1.577 1.219
C19 1.993 -2.173 0.444
H20 2.094 -3.214 0.753
H21 -2.905 1.408 -1.121
H22 -0.400 4.339 1.838
C23 -0.551 2.335 1.101
H24 -1.618 -0.529 -0.501
C25 -2.633 3.361 -0.287
H26 -1.310 -2.658 0.119

Bonds of each atom but hydrogen, with their lengths:
C2: C4 1.457, C6 1.398, C23 1.400
C4: C2 1.457, C16 1.350, H24 1.081
Si5: H3 1.475, H12 1.476, H17 1.477, C19 1.895
C6: C2 1.398, H21 1.082, C25 1.387
N7: C13 1.444, C16 1.369, C19 1.462
N9: C11 1.338, C25 1.336
C11: N9 1.338, H22 1.083, C23 1.386
C13: N7 1.444, H8 1.088, H10 1.096, H26 1.089
C16: C4 1.350, N7 1.369, H14 1.083
C19: Si5 1.895, N7 1.462, H18 1.092, H20 1.091
C23: H1 1.081, C2 1.400, C11 1.386
C25: C6 1.387, N9 1.336, H15 1.083

Double bond: C4=C16
Aromatic bonds: C2:C6, C2:C23, C6:C25, N9:C11, N9:C25, C11:C23

C16=C4 E: N7 and C2 on opposite sides

SMILES: CN(/C=C/c1ccncc1)C[SiH3]

Atoms in the order of the SMILES: C13, N7, C16, C4, C2, C6, C25, N9, C11, C23, C19, Si5